Reaction enthalpies from bond strengths, calculated (gas phase, 298.15 K, bond dissociation enthalpies in kJ/mol, ±2 kJ/mol)

C=CC(C=O)CC(C=C)N(C)C + chlorine (ClCl) → C=CC(Cl)N(C)C + C=CC(C=O)CCl: ΔH -106.8 kJ/mol
  broken: C-C in C=CC(C=O)CC(C=C)N(C)C 291.0, Cl-Cl in chlorine (ClCl) 242.0
  formed: C-Cl in C=CC(Cl)N(C)C 287.5, C-Cl in C=CC(C=O)CCl 352.3